**Electron affinities of radicals, calculated (gas phase, 298.15 K, from a machine-learned potential, ±1.8 kJ/mol)**

radical	anion	electron affinity (kJ/mol)
COC(C)CC[NH]	COC(C)CC[NH-]	80.8
C=CCN=CCC[O]	C=CCN=CCC[O-]	205.9
[O]C(=O)C=CCl	O=C([O-])C=CCl	365.2
N#CC1=N[N]C=N1	N#Cc1nc[n-]n1	415.0